# Reaction thermochemistry (calculated, gas phase, 298.15 K, machine-learned potential, ±3 kJ/mol)

{"reaction": "C=CC1CCSCC1Cl + Cl (hydrogen chloride) ⇌ C=CC1CCSCC1 + ClCl (chlorine)", "type": "reverse of the chlorination of a saturated carbon", "heat_of_reaction_kj_per_mol": 130.2}